## Geometry (calculated, isolated molecules, Å, at the energy minimum)

35
C16H18S
H 6.0271 -1.6392 -0.0129
H -5.2109 3.3389 -1.6980
H -4.2381 2.7360 0.6783
C -2.4242 -0.8801 0.9979
H 5.8876 -0.0900 -0.8366
C -2.2476 0.6591 0.8709
C 3.6942 -0.9993 1.1091
C -1.0849 -1.4715 0.5679
H -2.6293 1.1436 1.7702
H -0.3672 1.6915 1.3963
S -2.7682 0.7107 -1.8959
H -0.0731 -0.5721 2.2200
H -0.9226 -2.4860 0.9297
H 3.1809 -0.6941 -2.2096
H -4.1322 1.8475 -3.5703
C -4.4654 2.5789 -1.5229
C 5.4265 -1.0717 -0.7214
C 1.6556 -0.5814 -0.7128
H -3.2664 -1.2418 0.4111
C 2.3820 -0.8477 1.5472
H 0.8713 -0.4211 -1.4425
C -3.9212 1.8189 -2.5152
C -0.7153 0.8757 0.7646
H -1.0089 -1.4908 -0.5225
H 5.4728 -1.5726 -1.6870
H -2.6147 -1.1347 2.0413
C -3.0042 1.2566 -0.2741
C -0.0729 -0.4694 1.1304
H 4.4829 -1.1660 1.8317
C 4.0074 -0.9429 -0.2457
C -3.9389 2.2532 -0.2404
C 1.3412 -0.6347 0.6472
C 2.9641 -0.7353 -1.1495
H -0.4508 1.1291 -0.2631
H 2.1634 -0.8973 2.6067

Structure: Cc1ccc([C@@H]2CC[C@H](c3cccs3)C2)cc1